Bond strengths (calculated, gas phase, 298.15 K, ±1.8 kJ/mol)

CCC(C)N(C)C:

| bond | radicals formed | bond dissociation enthalpy (kJ/mol) |
| --- | --- | --- |
| C-N | CCC(C)[N]C + methyl radical ([CH3]) | 319 |
| C-N | C[CH]CC + C[N]C | 322 |
| C-C | ethyl radical ([CH2]C) + C[CH]N(C)C | 333 |
| C-C | CC[CH]N(C)C + methyl radical ([CH3]) | 338 |
| C-C | methyl radical ([CH3]) + [CH2]C(C)N(C)C | 373 |
| C-H | [CH2]N(C)C(C)CC + hydrogen atom ([H]) | 380 |
| C-H | CC[C](C)N(C)C + hydrogen atom ([H]) | 384 |
| C-H | C[CH]C(C)N(C)C + hydrogen atom ([H]) | 411 |
| C-H | [CH2]CC(C)N(C)C + hydrogen atom ([H]) | 423 |
| C-H | [CH2]C(CC)N(C)C + hydrogen atom ([H]) | 425 |

CCC(C)NC(C)=O:

| bond | radicals formed | bond dissociation enthalpy (kJ/mol) |
| --- | --- | --- |
| C-C | ethyl radical ([CH2]C) + C[CH]NC(C)=O | 347 |
| C-C | CC[CH]NC(C)=O + methyl radical ([CH3]) | 352 |
| C-C | CCC(C)N[C]=O + methyl radical ([CH3]) | 367 |
| C-C | methyl radical ([CH3]) + [CH2]C(C)NC(C)=O | 376 |
| C-H | CC[C](C)NC(C)=O + hydrogen atom ([H]) | 396 |
| C-N | C[CH]CC + CC([NH])=O | 400 |
| C-N | CCC(C)[NH] + acetyl radical (C[C]=O) | 404 |
| C-H | [CH2]C(=O)NC(C)CC + hydrogen atom ([H]) | 412 |
| C-H | C[CH]C(C)NC(C)=O + hydrogen atom ([H]) | 415 |
| C-H | [CH2]CC(C)NC(C)=O + hydrogen atom ([H]) | 423 |
| C-H | [CH2]C(CC)NC(C)=O + hydrogen atom ([H]) | 426 |
| N-H | CCC(C)[N]C(C)=O + hydrogen atom ([H]) | 448 |

CCC(C)S:

| bond | radicals formed | bond dissociation enthalpy (kJ/mol) |
| --- | --- | --- |
| C-S | C[CH]CC + sulfanyl radical ([SH]) | 310 |
| C-C | ethyl radical ([CH2]C) + C[CH]S | 347 |
| C-C | CC[CH]S + methyl radical ([CH3]) | 351 |
| S-H | CCC(C)[S] + hydrogen atom ([H]) | 366 |
| C-C | methyl radical ([CH3]) + [CH2]C(C)S | 371 |
| C-H | CC[C](C)S + hydrogen atom ([H]) | 390 |
| C-H | C[CH]C(C)S + hydrogen atom ([H]) | 407 |
| C-H | [CH2]C(S)CC + hydrogen atom ([H]) | 421 |
| C-H | [CH2]CC(C)S + hydrogen atom ([H]) | 424 |